Conformers, calculated (isolated molecules, atoms numbered as in the SMILES, hydrogens last, ±0.1 kcal/mol)

**CP(C)[C@H]1N[C@H]1Cc1ccccc1**

conformer	shape	ΔE (kcal/mol)
1	C1-P2-C4-N5 180°; N5-C6-C7-C8 158°; C6-C7-C8-C9 -100°	0.00
2	C1-P2-C4-N5 84°; N5-C6-C7-C8 152°; C6-C7-C8-C9 66°	0.01
3	C1-P2-C4-N5 85°; N5-C6-C7-C8 158°; C6-C7-C8-C9 -110°	0.07
4	C1-P2-C4-N5 89°; N5-C6-C7-C8 148°; C6-C7-C8-C9 53°	0.23
5	C1-P2-C4-N5 -174°; N5-C6-C7-C8 -84°; C6-C7-C8-C9 -106°	0.65

**CP(C)[C@H]1N[C@@H]1Cc1ccccc1**

conformer	shape	ΔE (kcal/mol)
1	C1-P2-C4-N5 98°; N5-C6-C7-C8 -151°; C6-C7-C8-C9 -83°	0.00
2	C1-P2-C4-N5 -158°; N5-C6-C7-C8 -148°; C6-C7-C8-C9 -79°	0.04
3	C1-P2-C4-N5 93°; N5-C6-C7-C8 -157°; C6-C7-C8-C9 85°	0.06
4	C1-P2-C4-N5 -165°; N5-C6-C7-C8 84°; C6-C7-C8-C9 -72°	0.38

**COC(=O)c1cc(-c2ccccc2)ccn1**

conformer	shape	ΔE (kcal/mol)
1	C1-O2-C3-O4 0°; O2-C3-C5-C6 180°; C6-C7-C8-C9 -36°	0.00
2	C1-O2-C3-O4 0°; O2-C3-C5-C6 -1°; C6-C7-C8-C9 -143°	1.38
3	C1-O2-C3-O4 165°; O2-C3-C5-C6 149°; C6-C7-C8-C9 35°	7.24

**C=C(C)[C@H](Cl)Cc1ccc(F)cc1**

conformer	shape	ΔE (kcal/mol)
1	C1-C2-C4-Cl5 -121°; C2-C4-C6-C7 -65°; C4-C6-C7-C8 -79°	0.00
2	C1-C2-C4-Cl5 -115°; C2-C4-C6-C7 -169°; C4-C6-C7-C8 -95°	0.32
3	C1-C2-C4-Cl5 113°; C2-C4-C6-C7 -172°; C4-C6-C7-C8 79°	1.05
4	C1-C2-C4-Cl5 -142°; C2-C4-C6-C7 53°; C4-C6-C7-C8 -94°	1.40
5	C1-C2-C4-Cl5 18°; C2-C4-C6-C7 61°; C4-C6-C7-C8 -87°	1.71

**C=CCCC(=C=O)C(C)=O**

conformer	shape	ΔE (kcal/mol)
1	C1-C2-C3-C4 -111°; C2-C3-C4-C5 67°; C3-C4-C5-C6 -96°; C4-C5-C8-C9 -178°	0.00
2	C1-C2-C3-C4 -115°; C2-C3-C4-C5 -175°; C3-C4-C5-C6 -103°; C4-C5-C8-C9 -178°	0.58
3	C1-C2-C3-C4 115°; C2-C3-C4-C5 65°; C3-C4-C5-C6 -101°; C4-C5-C8-C9 -180°	0.60
4	C1-C2-C3-C4 -119°; C2-C3-C4-C5 56°; C3-C4-C5-C6 86°; C4-C5-C8-C9 175°	0.67
5	C1-C2-C3-C4 117°; C2-C3-C4-C5 -179°; C3-C4-C5-C6 -103°; C4-C5-C8-C9 -178°	0.79

**CP(C)c1ccc(C(=O)O)[nH]1**

conformer	shape	ΔE (kcal/mol)
1	C1-P2-C4-C5 51°; C6-C7-C8-O9 -180°; C7-C8-O10-H20 -180°	0.00
2	C1-P2-C4-C5 49°; C6-C7-C8-O9 0°; C7-C8-O10-H20 -180°	1.07
3	C1-P2-C4-C5 -130°; C6-C7-C8-O9 0°; C7-C8-O10-H20 -180°	1.69